## Calculated molecules in contact (isolated molecules, best geometry found, against the relaxed molecules far apart, from a machine-learned potential, ±0.4 kJ/mol)

pair                                              energy gained on contact (kJ/mol)  closest contact
C=CC[P@@H]C with bromomethane (CBr)               15.0                               P···H 2.98 Å
hydrosulfide ([SH-]) with ethylene glycol (OCCO)  89.0                               S···H 2.10 Å
C=C(C)[C@@H](C)Br with hydrogen chloride (Cl)     17.6                               Br···H 2.59 Å
C/C=C/N(C)C with bromomethane (CBr)               14.9                               C···H 2.66 Å
CN(C)[C@@H](F)Cl with formaldehyde (C=O)          12.0                               H···O 2.60 Å
C[P@@H]C#N with acetamide (CC(N)=O)               30.3                               H···O 2.40 Å
acetone (CC(C)=O) with isobutane (CC(C)C)         10.6                               H···H 2.67 Å
O=CC1=CCC1 with methanethiol (CS)                 16.1                               O···H 2.41 Å

19
C=CC[P@@H]C and CBr, energy gained on contact 15.0 kJ/mol
C -2.122 -0.004 2.154
C -0.791 -0.017 2.227
C 0.109 -0.575 1.179
P 1.067 0.699 0.224
C -0.291 1.770 -0.394
H -2.641 -0.443 1.311
H -2.724 0.437 2.936
H -0.303 0.435 3.085
H 0.851 -1.244 1.618
H -0.455 -1.152 0.443
H 1.448 1.489 1.335
H -0.784 1.252 -1.216
H -1.026 2.005 0.373
H 0.135 2.693 -0.784
C 1.699 -1.463 -2.916
Br -0.230 -1.525 -2.732
H 2.084 -0.921 -2.061
H 1.919 -0.951 -3.844
H 2.054 -2.486 -2.938

12
[SH-] and OCCO, energy gained on contact 89.0 kJ/mol
S 0.504 -2.835 -1.784
H -0.148 -3.378 -0.745
O 1.035 -0.160 -0.331
C -0.225 0.458 -0.428
C -0.337 1.404 0.748
O -0.069 0.715 1.956
H 0.963 -1.046 -0.787
H -1.019 -0.293 -0.389
H -0.335 1.019 -1.364
H -1.342 1.824 0.815
H 0.375 2.227 0.619
H 0.597 0.066 1.691

17
C=C(C)[C@@H](C)Br and Cl, energy gained on contact 17.6 kJ/mol
C -1.328 1.265 -0.410
C -0.531 0.259 -0.043
C -0.872 -1.178 -0.299
C 0.754 0.560 0.662
C 1.014 -0.260 1.906
Br 2.254 0.244 -0.604
H -2.262 1.080 -0.920
H -1.058 2.295 -0.217
H -1.745 -1.254 -0.942
H -0.042 -1.695 -0.783
H -1.084 -1.702 0.634
H 0.832 1.624 0.864
H 1.956 0.027 2.368
H 0.205 -0.088 2.618
H 1.054 -1.322 1.676
Cl 0.080 -0.043 -3.782
H 0.774 0.188 -2.727